**Calculated isomers (isolated molecules, 298.15 K)**

**C9H11N3O (±2 kJ/mol)**

isomer: enthalpy above the lowest of these (kJ/mol)
- N=C(Cc1ccc(N)cc1)C(N)=O: 0.0
- N#Cc1ccc(CC(N)(N)O)cc1: 26.9
- CC(=O)Nc1nccc(C2CC2)n1: 60.8

**C6H5ClO3 (±0.8 kJ/mol)**

- C=C/C=C(\C(=O)O)C(=O)Cl: 0.0
- C=C/C=C(/C(=O)O)C(=O)Cl: 4.6

**C14H13N7 (±1.3 kJ/mol)**

- C(=N\c1cnc[nH]1)/N1CNCc2c1cnc1ccncc21: 0.0
- C(=N/c1cnc[nH]1)/N1CNCc2c1cnc1ccncc21: 20.5